Computed reaction energies (isolated molecules, 298.15 K, machine-learned potential, ±0.03 eV)

reaction                                                         type                                             reaction enthalpy (eV)  ΔG (eV)
CCOc1csc(O)c1 + ClCl ⇌ Oc1cc(OCCCl)cs1 + Cl                      chlorination of a saturated carbon               -1.164                  -1.142
CCOc1csc(O)c1 + ClCl ⇌ CC(Cl)Oc1csc(O)c1 + Cl                    chlorination of a saturated carbon               -1.399                  -1.358
CCOc1nc[nH]n1 + O[N+](=O)[O-] ⇌ CCOc1n[nH]c([N+](=O)[O-])n1 + O  nitration of the aromatic ring with nitric acid  -0.980                  -0.924
CCOc1nc[nH]n1 + ClCl ⇌ ClCCOc1nc[nH]n1 + Cl                      chlorination of a saturated carbon               -1.159                  -1.138
CCOc1ncc(S)o1 + ClCl ⇌ Sc1cnc(OCCCl)o1 + Cl                      chlorination of a saturated carbon               -1.142                  -1.106